Effects of one substituent (computed, gas phase, 298.15 K, ±2 kJ/mol)

Addition of hydrogen cyanide to the carbonyl group with C#N:

substituent	molecule	product	reaction enthalpy (kJ/mol)
chloro	Cc1ccc(C(=O)CCl)cc1	Cc1ccc(C(O)(C#N)CCl)cc1	-43
4-fluorophenyl	Cc1ccc(C(=O)Cc2ccc(F)cc2)cc1	Cc1ccc(C(O)(C#N)Cc2ccc(F)cc2)cc1	-41
acetoxy	CC(=O)OCC(=O)c1ccc(C)cc1	CC(=O)OCC(O)(C#N)c1ccc(C)cc1	-41
methylsulfinyl	Cc1ccc(C(=O)CS(C)=O)cc1	Cc1ccc(C(O)(C#N)CS(C)=O)cc1	-40
4-pyridyl	Cc1ccc(C(=O)Cc2ccncc2)cc1	Cc1ccc(C(O)(C#N)Cc2ccncc2)cc1	-40
methylsulfonyl	Cc1ccc(C(=O)CS(C)(=O)=O)cc1	Cc1ccc(C(O)(C#N)CS(C)(=O)=O)cc1	-39
cyclobutyl	Cc1ccc(C(=O)CC2CCC2)cc1	Cc1ccc(C(O)(C#N)CC2CCC2)cc1	-37
H	CC(=O)c1ccc(C)cc1	Cc1ccc(C(C)(O)C#N)cc1	-32

Bond dissociation enthalpy:

substituent	molecule	product	bond dissociation enthalpy (kJ/mol)
formyl	O=CCNS(=O)(=O)c1cccc(Br)c1	O=C[CH]NS(=O)(=O)c1cccc(Br)c1 + [H]	339
vinyl	C=CCNS(=O)(=O)c1cccc(Br)c1	C=C[CH]NS(=O)(=O)c1cccc(Br)c1 + [H]	339
ethynyl	C#CCNS(=O)(=O)c1cccc(Br)c1	C#C[CH]NS(=O)(=O)c1cccc(Br)c1 + [H]	353
carboxy	O=C(O)CNS(=O)(=O)c1cccc(Br)c1	O=C(O)[CH]NS(=O)(=O)c1cccc(Br)c1 + [H]	360
methoxycarbonyl	COC(=O)CNS(=O)(=O)c1cccc(Br)c1	COC(=O)[CH]NS(=O)(=O)c1cccc(Br)c1 + [H]	365
nitro	O=[N+]([O-])CNS(=O)(=O)c1cccc(Br)c1	O=[N+]([O-])[CH]NS(=O)(=O)c1cccc(Br)c1 + [H]	380
dimethylamino	CN(C)CNS(=O)(=O)c1cccc(Br)c1	CN(C)[CH]NS(=O)(=O)c1cccc(Br)c1 + [H]	382
methylthio	CSCNS(=O)(=O)c1cccc(Br)c1	CS[CH]NS(=O)(=O)c1cccc(Br)c1 + [H]	383
mercapto	O=S(=O)(NCS)c1cccc(Br)c1	O=S(=O)(N[CH]S)c1cccc(Br)c1 + [H]	385
carbamoyl	NC(=O)CNS(=O)(=O)c1cccc(Br)c1	NC(=O)[CH]NS(=O)(=O)c1cccc(Br)c1 + [H]	385
cyclopropyl	O=S(=O)(NCC1CC1)c1cccc(Br)c1	O=S(=O)(N[CH]C1CC1)c1cccc(Br)c1 + [H]	393
methyl	CCNS(=O)(=O)c1cccc(Br)c1	C[CH]NS(=O)(=O)c1cccc(Br)c1 + [H]	395
methoxy	COCNS(=O)(=O)c1cccc(Br)c1	CO[CH]NS(=O)(=O)c1cccc(Br)c1 + [H]	397
tert-butyl	CC(C)(C)CNS(=O)(=O)c1cccc(Br)c1	CC(C)(C)[CH]NS(=O)(=O)c1cccc(Br)c1 + [H]	398
isopropyl	CC(C)CNS(=O)(=O)c1cccc(Br)c1	CC(C)[CH]NS(=O)(=O)c1cccc(Br)c1 + [H]	398
hydroxy	O=S(=O)(NCO)c1cccc(Br)c1	O=S(=O)(N[CH]O)c1cccc(Br)c1 + [H]	398
trifluoromethyl	O=S(=O)(NCC(F)(F)F)c1cccc(Br)c1	O=S(=O)(N[CH]C(F)(F)F)c1cccc(Br)c1 + [H]	401
H	CNS(=O)(=O)c1cccc(Br)c1	[CH2]NS(=O)(=O)c1cccc(Br)c1 + [H]	401
acetamido	CC(=O)NCNS(=O)(=O)c1cccc(Br)c1	CC(=O)N[CH]NS(=O)(=O)c1cccc(Br)c1 + [H]	413
fluoro	O=S(=O)(NCF)c1cccc(Br)c1	O=S(=O)(N[CH]F)c1cccc(Br)c1 + [H]	419

substituent	molecule	product	bond dissociation enthalpy (kJ/mol)
acetyl	CC(=O)N1CCC(Cl)CC1=O	CC(=O)N1C[CH]C(Cl)CC1=O + [H]	413
isopropyl	CC(C)N1CCC(Cl)CC1=O	CC(C)N1C[CH]C(Cl)CC1=O + [H]	413
benzyl	O=C1CC(Cl)CCN1Cc1ccccc1	O=C1CC(Cl)[CH]CN1Cc1ccccc1 + [H]	413
dimethylamino	CN(C)N1CCC(Cl)CC1=O	CN(C)N1C[CH]C(Cl)CC1=O + [H]	413
formyl	O=CN1CCC(Cl)CC1=O	O=CN1C[CH]C(Cl)CC1=O + [H]	414
ethyl	CCN1CCC(Cl)CC1=O	CCN1C[CH]C(Cl)CC1=O + [H]	414
tert-butyl	CC(C)(C)N1CCC(Cl)CC1=O	CC(C)(C)N1C[CH]C(Cl)CC1=O + [H]	414
methoxycarbonyl	COC(=O)N1CCC(Cl)CC1=O	COC(=O)N1C[CH]C(Cl)CC1=O + [H]	414
methyl	CN1CCC(Cl)CC1=O	CN1C[CH]C(Cl)CC1=O + [H]	414
cyclopropyl	O=C1CC(Cl)CCN1C1CC1	O=C1CC(Cl)[CH]CN1C1CC1 + [H]	415
phenyl	O=C1CC(Cl)CCN1c1ccccc1	O=C1CC(Cl)[CH]CN1c1ccccc1 + [H]	415
methylsulfonyl	CS(=O)(=O)N1CCC(Cl)CC1=O	CS(=O)(=O)N1C[CH]C(Cl)CC1=O + [H]	415
H	O=C1CC(Cl)CCN1	O=C1CC(Cl)[CH]CN1 + [H]	416
mercapto	O=C1CC(Cl)CCN1S	O=C1CC(Cl)[CH]CN1S + [H]	416
trifluoromethyl	O=C1CC(Cl)CCN1C(F)(F)F	O=C1CC(Cl)[CH]CN1C(F)(F)F + [H]	416
acetamido	CC(=O)NN1CCC(Cl)CC1=O	CC(=O)NN1C[CH]C(Cl)CC1=O + [H]	417
hydroxy	O=C1CC(Cl)CCN1O	O=C1CC(Cl)[CH]CN1O + [H]	417
bromo	O=C1CC(Cl)CCN1Br	O=C1CC(Cl)[CH]CN1Br + [H]	417
chloro	O=C1CC(Cl)CCN1Cl	O=C1CC(Cl)[CH]CN1Cl + [H]	418
acetoxy	CC(=O)ON1CCC(Cl)CC1=O	CC(=O)ON1C[CH]C(Cl)CC1=O + [H]	419